**Computed bond dissociation enthalpies (isolated molecules, 298.15 K, some bonds left out, from a machine-learned potential, ±0.02 eV)**

O=C1NCC1c1ccco1:

bond: radicals formed; bond dissociation enthalpy (eV)
C-C: O=C1[CH]CN1 + [c]1ccco1; 4.879
N-H: O=C1[N]CC1c1ccco1 + [H]; 4.703
C-H: O=C1N[CH]C1c1ccco1 + [H]; 4.297
C-H: O=C1NC[C]1c1ccco1 + [H]; 3.663
C-H: O=C1NCC1c1[c]cco1 + [H]; 5.219
C-H: O=C1NCC1c1c[c]co1 + [H]; 5.201
C-H: O=C1NCC1c1cc[c]o1 + [H]; 5.196

O=C1NCC1c1cccs1:

C-C: O=C1[CH]CN1 + [c]1cccs1; 4.708
N-H: O=C1[N]CC1c1cccs1 + [H]; 4.709
C-H: O=C1N[CH]C1c1cccs1 + [H]; 4.289
C-H: O=C1NC[C]1c1cccs1 + [H]; 3.643
C-H: O=C1NCC1c1[c]ccs1 + [H]; 5.038
C-H: O=C1NCC1c1c[c]cs1 + [H]; 5.006
C-H: O=C1NCC1c1cc[c]s1 + [H]; 5.099

C#CC1CCC(=O)N1:

C-C: [C]#C + O=C1CC[CH]N1; 5.059
C-H: [C]#CC1CCC(=O)N1 + [H]; 5.778
C-H: C#C[C]1CCC(=O)N1 + [H]; 3.517
C-H: C#CC1[CH]CC(=O)N1 + [H]; 4.315
C-H: C#CC1C[CH]C(=O)N1 + [H]; 4.159
N-H: C#CC1CCC(=O)[N]1 + [H]; 4.758

C#CCC1CCC(=O)N1:

C-C: [C]#C + [CH2]C1CCC(=O)N1; 5.456
C-C: C#C[CH2] + O=C1CC[CH]N1; 3.197
C-H: [C]#CCC1CCC(=O)N1 + [H]; 5.789
C-H: C#C[CH]C1CCC(=O)N1 + [H]; 3.905
C-H: C#CC[C]1CCC(=O)N1 + [H]; 4.027
C-H: C#CCC1[CH]CC(=O)N1 + [H]; 4.267
C-H: C#CCC1C[CH]C(=O)N1 + [H]; 4.145
N-H: C#CCC1CCC(=O)[N]1 + [H]; 4.720

C=CC1CCC(=O)N1:

C-C: [CH]=C + O=C1CC[CH]N1; 4.123
C-H: [CH]=CC1CCC(=O)N1 + [H]; 4.835
C-H: C=[C]C1CCC(=O)N1 + [H]; 4.733
C-H: C=C[C]1CCC(=O)N1 + [H]; 3.400
C-H: C=CC1[CH]CC(=O)N1 + [H]; 4.274
C-H: C=CC1C[CH]C(=O)N1 + [H]; 4.146
N-H: C=CC1CCC(=O)[N]1 + [H]; 4.749

CC(=O)CC1CCC(=O)N1:

C-C: [CH3] + O=[C]CC1CCC(=O)N1; 3.726
C-C: C[C]=O + [CH2]C1CCC(=O)N1; 3.694
C-C: [CH2]C(C)=O + O=C1CC[CH]N1; 3.468
C-H: [CH2]C(=O)CC1CCC(=O)N1 + [H]; 4.180
C-H: CC(=O)[CH]C1CCC(=O)N1 + [H]; 4.091
C-H: CC(=O)C[C]1CCC(=O)N1 + [H]; 3.999
C-H: CC(=O)CC1[CH]CC(=O)N1 + [H]; 4.262
C-H: CC(=O)CC1C[CH]C(=O)N1 + [H]; 4.142
N-H: CC(=O)CC1CCC(=O)[N]1 + [H]; 4.724

CC(=O)NC1CCC(=O)N1:

C-C: [CH3] + O=[C]NC1CCC(=O)N1; 3.862
C-N: C[C]=O + [NH]C1CCC(=O)N1; 4.193
C-N: CC([NH])=O + O=C1CC[CH]N1; 4.003
C-H: [CH2]C(=O)NC1CCC(=O)N1 + [H]; 4.266
N-H: CC(=O)[N]C1CCC(=O)N1 + [H]; 4.720
C-H: CC(=O)NC1[CH]CC(=O)N1 + [H]; 4.257
C-H: CC(=O)NC1C[CH]C(=O)N1 + [H]; 4.148
N-H: CC(=O)NC1CCC(=O)[N]1 + [H]; 4.739

CC(=O)OC1CCC(=O)N1:

C-C: [CH3] + O=[C]OC1CCC(=O)N1; 4.108
C-O: C[C]=O + [O]C1CCC(=O)N1; 4.415
C-O: CC([O])=O + O=C1CC[CH]N1; 3.868
C-H: [CH2]C(=O)OC1CCC(=O)N1 + [H]; 4.273
C-H: CC(=O)O[C]1CCC(=O)N1 + [H]; 4.252
C-H: CC(=O)OC1[CH]CC(=O)N1 + [H]; 4.335
C-H: CC(=O)OC1C[CH]C(=O)N1 + [H]; 4.168
N-H: CC(=O)OC1CCC(=O)[N]1 + [H]; 4.948